## Enthalpies of isomers (computed, isolated molecules, 298.15 K)

### C6H12NO2P (±1.9 kJ/mol)

isomer: ΔH relative to the lowest isomer listed (kJ/mol)
- CP(C)/C=N/CCC(=O)O: 0
- COC(=O)/C=N/CP(C)C: 59
- COCC(=O)/N=C/P(C)C: 114
- CP(C)/C=N/C(=O)CCO: 54

### C11H9NO (±2 kJ/mol)

- C=Cc1cc(-c2ccccc2)on1: 167
- Oc1cncc(-c2ccccc2)c1: 5
- Oc1ccc(-c2ccncc2)cc1: 0
- Oc1cccc(-c2ccncc2)c1: 0

### C9H10O3S (±1 kJ/mol)

- CS[C@H]1C(=O)OC[C@H]1c1ccco1: 1
- CS[C@H]1C(=O)OC[C@@H]1c1ccco1: 0

### C7H9FO (±0.8 kJ/mol)

- C=C(C)/C=C\C(=O)CF: 28
- C=C(C)/C=C/C(=O)CF: 0

### C11H13NO4 (±3 kJ/mol)

- CC(C)OC(=O)Cc1ccc([N+](=O)[O-])cc1: 306
- CC(=O)O[C@H](C)Cc1ccc([N+](=O)[O-])cc1: 299
- COC(=O)c1cccc(N(C)C)c1C(=O)O: 85
- COc1ccc([C@H](CC=O)C[N+](=O)[O-])cc1: 421
- CC(=O)O[C@H](Cc1ccc(N)cc1)C(=O)O: 0

### C9H10N2OS (±2 kJ/mol)

- OCCc1cc(-c2cccs2)n[nH]1: 105
- COc1ccc2nc(SC)[nH]c2c1: 60
- NC(=O)CC(=S)c1ccc(N)cc1: 0
- N#Cc1ccc(C[C@](N)(O)S)cc1: 46

### C14H17F3N4S (±1.3 kJ/mol)

- CC(C)[C@H]1CC[C@@](Cc2cnc3snnc3n2)(C(F)(F)F)C1: 0
- CC(C)[C@H]1CC[C@](Cc2cnc3snnc3n2)(C(F)(F)F)C1: 0

### C12H19NO2S (±3 kJ/mol)

- CN(C)[C@H]1CCSC[C@@H](CO)c2ccoc21: 0
- C#C[C@H]1C[C@H](NO)C[C@@H]2C[C@@H](S)CO[C@@H]2C1: 203